Computed bond lengths and angles (gas phase, atoms numbered as in the SMILES, hydrogens last):

**N#C[C@@H]1CCC(=O)[C@H](N)C1**

{"bond": "N1#C2", "length_angstrom": 1.156}
{"bond": "C2-C3", "length_angstrom": 1.465}
{"bond": "C3-C4", "length_angstrom": 1.532}
{"bond": "C4-C5", "length_angstrom": 1.529}
{"bond": "C5-C6", "length_angstrom": 1.511}
{"bond": "C6=O7", "length_angstrom": 1.210}
{"bond": "C6-C8", "length_angstrom": 1.528}
{"bond": "C8-N9", "length_angstrom": 1.446}
{"bond": "C8-C10", "length_angstrom": 1.530}
{"bond": "C10-C3", "length_angstrom": 1.532}

{"angle": "N1-C2-C3", "value_degrees": 178.7}
{"angle": "C2-C3-C4", "value_degrees": 110.3}
{"angle": "C2-C3-C10", "value_degrees": 110.4}
{"angle": "C4-C3-C10", "value_degrees": 111.1}
{"angle": "C3-C4-C5", "value_degrees": 110.4}
{"angle": "C4-C5-C6", "value_degrees": 110.5}
{"angle": "C5-C6-O7", "value_degrees": 122.9}
{"angle": "C5-C6-C8", "value_degrees": 115.1}
{"angle": "O7-C6-C8", "value_degrees": 122.0}
{"angle": "C6-C8-N9", "value_degrees": 115.0}
{"angle": "C6-C8-C10", "value_degrees": 109.2}
{"angle": "N9-C8-C10", "value_degrees": 109.9}
{"angle": "C8-C10-C3", "value_degrees": 111.5}

**N#CC1CCC(=O)CC1**

{"bond": "N1#C2", "length_angstrom": 1.157}
{"bond": "C2-C3", "length_angstrom": 1.468}
{"bond": "C3-C4", "length_angstrom": 1.534}
{"bond": "C4-C5", "length_angstrom": 1.531}
{"bond": "C5-C6", "length_angstrom": 1.512}
{"bond": "C6=O7", "length_angstrom": 1.210}
{"bond": "C6-C8", "length_angstrom": 1.512}
{"bond": "C8-C9", "length_angstrom": 1.531}
{"bond": "C9-C3", "length_angstrom": 1.534}

{"angle": "N1-C2-C3", "value_degrees": 178.0}
{"angle": "C2-C3-C4", "value_degrees": 110.3}
{"angle": "C2-C3-C9", "value_degrees": 110.3}
{"angle": "C4-C3-C9", "value_degrees": 110.5}
{"angle": "C3-C4-C5", "value_degrees": 111.6}
{"angle": "C4-C5-C6", "value_degrees": 110.8}
{"angle": "C5-C6-O7", "value_degrees": 122.6}
{"angle": "C5-C6-C8", "value_degrees": 114.9}
{"angle": "O7-C6-C8", "value_degrees": 122.5}
{"angle": "C6-C8-C9", "value_degrees": 110.9}
{"angle": "C8-C9-C3", "value_degrees": 111.6}